Relaxed molecules: calculated positions (nm); atoms in the order of the SMILES, hydrogens last

C[Si](C)(C)CSCC1CC1

atom,x (nm),y (nm),z (nm)
C1,-0.1389,0.2564,-0.0787
Si2,-0.0471,0.1194,-0.1659
C3,0.0975,0.1885,-0.2610
C4,-0.1623,0.0279,-0.2812
C5,0.0144,-0.0050,-0.0384
S6,0.1271,0.0721,0.0790
C7,0.1683,-0.0671,0.1871
C8,0.0520,-0.1225,0.2642
C9,-0.0259,-0.2384,0.2088
C10,0.0651,-0.2587,0.3267
H11,-0.2235,0.2171,-0.0222
H12,-0.1775,0.3292,-0.1504
H13,-0.0738,0.3089,-0.0088
H14,0.1532,0.1092,-0.3112
H15,0.0639,0.2591,-0.3371
H16,0.1667,0.2407,-0.1948
H17,-0.2021,0.0949,-0.3575
H18,-0.1105,-0.0535,-0.3322
H19,-0.2468,-0.0148,-0.2271
H20,-0.0713,-0.0468,0.0148
H21,0.0655,-0.0870,-0.0898
H22,0.2440,-0.0274,0.2548
H23,0.2151,-0.1458,0.1276
H24,-0.0044,-0.0490,0.3202
H25,-0.1325,-0.2412,0.2257
H26,0.0062,-0.2786,0.1139
H27,0.0202,-0.2746,0.4235
H28,0.1574,-0.3122,0.3099

Angles: C1–Si2–C3 110°, C1–Si2–C4 110°, C1–Si2–C5 109°, C3–Si2–C4 110°, C3–Si2–C5 110°, C4–Si2–C5 107°, Si2–C5–S6 111°, C5–S6–C7 102°, S6–C7–C8 114°, C7–C8–C9 120°, C7–C8–C10 119°, C9–C8–C10 60°, C8–C9–C10 60°, C8–C10–C9 60°

COCC(=O)O/N=C/c1ccc(C)cc1

atom,x (nm),y (nm),z (nm)
C1,-0.3143,-0.3819,-0.2486
O2,-0.2197,-0.2950,-0.3080
C3,-0.1402,-0.2293,-0.2146
C4,-0.0337,-0.3210,-0.1564
O5,-0.0204,-0.4366,-0.1829
O6,0.0534,-0.2658,-0.0661
N7,0.0293,-0.1286,-0.0429
C8,0.1150,-0.0850,0.0412
C9,0.1139,0.0545,0.0843
C10,0.0190,0.1462,0.0378
C11,0.0225,0.2775,0.0812
C12,0.1197,0.3215,0.1717
C13,0.1202,0.4634,0.2207
C14,0.2140,0.2297,0.2172
C15,0.2112,0.0976,0.1742
H16,-0.3791,-0.3268,-0.1798
H17,-0.2654,-0.4635,-0.1953
H18,-0.3744,-0.4226,-0.3293
H19,-0.1990,-0.1871,-0.1325
H20,-0.0907,-0.1464,-0.2648
H21,0.1906,-0.1519,0.0817
H22,-0.0565,0.1135,-0.0323
H23,-0.0511,0.3479,0.0444
H24,0.0573,0.4737,0.3092
H25,0.2207,0.4952,0.2479
H26,0.0819,0.5314,0.1450
H27,0.2904,0.2618,0.2867
H28,0.2853,0.0276,0.2105

Double bonds: C4=O5, N7=C8
Aromatic bonds: C9:C10, C9:C15, C10:C11, C11:C12, C12:C14, C14:C15

Angles: C1–O2–C3 113°, O2–C3–C4 112°, C3–C4–O5 125°, C3–C4–O6 117°, O5–C4–O6 118°, C4–O6–N7 113°, O6–N7–C8 109°, N7–C8–C9 121°, C8–C9–C10 122°, C8–C9–C15 119°, C10–C9–C15 119°, C9–C10–C11 120°, C10–C11–C12 121°, C11–C12–C13 121°, C11–C12–C14 118°, C13–C12–C14 121°, C12–C14–C15 121°, C9–C15–C14 121°